# Computed enthalpies of isomers (gas phase, 298.15 K, ±1 kJ/mol)

## C5H9BO4

{"isomer": "C=C(O)CO/C=C/B(O)O", "delta_h_relative_to_the_lowest_isomer_listed_kj_per_mol": 2}
{"isomer": "C=C(O)CO/C=C\\B(O)O", "delta_h_relative_to_the_lowest_isomer_listed_kj_per_mol": 0}

## C10H12O

{"isomer": "C#C[C@H]1CC[C@@H](C2CC2)C1=O", "delta_h_relative_to_the_lowest_isomer_listed_kj_per_mol": 1}
{"isomer": "C#C[C@H]1CC[C@H](C2CC2)C1=O", "delta_h_relative_to_the_lowest_isomer_listed_kj_per_mol": 0}

## C16H26N2O2

{"isomer": "CC(C)(C)[C@H]1CC[C@@H](C(N)=O)[C@H](CNc2ccco2)C1", "delta_h_relative_to_the_lowest_isomer_listed_kj_per_mol": 15}
{"isomer": "CC(C)(C)[C@H]1CC[C@H](C(N)=O)[C@H](CNc2ccco2)C1", "delta_h_relative_to_the_lowest_isomer_listed_kj_per_mol": 15}
{"isomer": "CC(C)(C)[C@H]1CC[C@@H](C(N)=O)[C@@H](CNc2ccco2)C1", "delta_h_relative_to_the_lowest_isomer_listed_kj_per_mol": 3}
{"isomer": "CC(C)(C)[C@H]1CC[C@H](C(N)=O)[C@@H](CNc2ccco2)C1", "delta_h_relative_to_the_lowest_isomer_listed_kj_per_mol": 0}

## C12H23BO4

{"isomer": "CO[C@]1(O)C[C@H]2CCCCCC[C@H]2[C@@H]1B(O)O", "delta_h_relative_to_the_lowest_isomer_listed_kj_per_mol": 21}
{"isomer": "CO[C@]1(O)C[C@H]2CCCCCC[C@H]2[C@H]1B(O)O", "delta_h_relative_to_the_lowest_isomer_listed_kj_per_mol": 11}
{"isomer": "CO[C@]1(O)C[C@H]2CCCCCC[C@@H]2[C@H]1B(O)O", "delta_h_relative_to_the_lowest_isomer_listed_kj_per_mol": 3}
{"isomer": "CO[C@]1(O)C[C@@H]2CCCCCC[C@H]2[C@H]1B(O)O", "delta_h_relative_to_the_lowest_isomer_listed_kj_per_mol": 0}